## Conformers (calculated, gas phase, atoms numbered as in the SMILES, hydrogens last, ±0.1 kcal/mol)

### C#CCCC(=O)CSC

conformer	shape	ΔE (kcal/mol)
1	C2-C3-C4-C5 178°; C3-C4-C5-O6 -10°; C4-C5-C7-S8 -84°; C5-C7-S8-C9 -69°	0.00
2	C2-C3-C4-C5 -70°; C3-C4-C5-O6 -24°; C4-C5-C7-S8 -77°; C5-C7-S8-C9 -62°	0.09
3	C2-C3-C4-C5 64°; C3-C4-C5-O6 73°; C4-C5-C7-S8 -76°; C5-C7-S8-C9 -68°	0.71
4	C2-C3-C4-C5 58°; C3-C4-C5-O6 -150°; C4-C5-C7-S8 66°; C5-C7-S8-C9 65°	1.08

19
C#CCCC(=O)CSC conformer 1, 0.00 kcal/mol
C -0.4816 2.3409 -3.6165
C -0.3866 1.3819 -2.8925
C -0.2862 0.2415 -1.9854
C -0.6637 0.6236 -0.5595
C -0.6136 -0.5536 0.3840
O -0.4752 -1.6946 -0.0043
C -0.6968 -0.2426 1.8582
S 0.9624 0.1783 2.4502
C 1.7435 -1.4393 2.3164
H -0.5624 3.1762 -4.2661
H -0.9315 -0.5650 -2.3309
H 0.7304 -0.1519 -2.0000
H -1.6799 1.0268 -0.5296
H -0.0114 1.4099 -0.1772
H -1.0816 -1.1017 2.4041
H -1.3137 0.6339 2.0505
H 2.7785 -1.3049 2.6207
H 1.2606 -2.1505 2.9825
H 1.7088 -1.8091 1.2952

19
C#CCCC(=O)CSC conformer 2, 0.09 kcal/mol
C 2.1378 1.5280 1.0363
C 0.9490 1.5943 1.2230
C -0.4948 1.6297 1.4503
C -1.1497 0.2890 1.1311
C -1.1447 -0.0118 -0.3529
O -1.0805 0.8660 -1.1857
C -1.1933 -1.4630 -0.7617
S 0.4424 -2.2004 -0.5255
C 1.3941 -1.1937 -1.6777
H 3.1862 1.4840 0.8760
H -0.9367 2.4027 0.8228
H -0.6868 1.8930 2.4901
H -2.1985 0.3055 1.4425
H -0.6628 -0.5238 1.6687
H -1.8668 -2.0337 -0.1225
H -1.5019 -1.5430 -1.8017
H 2.4075 -1.5877 -1.6569
H 0.9929 -1.2846 -2.6844
H 1.4066 -0.1506 -1.3721

19
C#CCCC(=O)CSC conformer 3, 0.71 kcal/mol
C -1.9488 1.3513 -2.4969
C -0.7640 1.2152 -2.3208
C 0.6633 1.0385 -2.0541
C 0.9459 0.8020 -0.5640
C 0.2979 -0.4946 -0.1231
O 0.7576 -1.5663 -0.4568
C -0.9174 -0.4059 0.7620
S -0.3731 0.0143 2.4361
C 0.4957 -1.5097 2.8471
H -2.9885 1.4745 -2.6729
H 1.0360 0.1876 -2.6249
H 1.2039 1.9225 -2.3909
H 0.5812 1.6385 0.0290
H 2.0209 0.7087 -0.4185
H -1.5718 0.4029 0.4404
H -1.4545 -1.3520 0.7630
H 0.8969 -1.3761 3.8486
H -0.1921 -2.3520 2.8432
H 1.3111 -1.6993 2.1534

19
C#CCCC(=O)CSC conformer 4, 1.08 kcal/mol
C 0.8795 -1.1992 -3.2116
C 0.3307 -1.4736 -2.1741
C -0.2938 -1.7611 -0.8843
C 0.5519 -1.2609 0.2878
C 0.8528 0.2256 0.2823
O 1.8750 0.6495 0.7758
C -0.1875 1.1795 -0.2582
S -1.6496 1.1699 0.8062
C -0.9096 1.8410 2.3058
H 1.3631 -0.9701 -4.1283
H -0.4369 -2.8369 -0.7857
H -1.2864 -1.3104 -0.8495
H 1.5100 -1.7751 0.3240
H 0.0237 -1.4755 1.2193
H 0.2384 2.1793 -0.3044
H -0.5261 0.8807 -1.2489
H -0.1216 1.1947 2.6852
H -0.5077 2.8334 2.1163
H -1.7060 1.9093 3.0424

### CSc1cc([Si](C)(C)C)cc(B(O)O)c1CCc1ccncn1

conformer	shape	ΔE (kcal/mol)
1	C1-S2-C3-C4 -6°; C4-C5-Si6-C7 -4°; C10-C11-B12-O13 -44°; C11-B12-O13-H38 -10°; C11-B12-O14-H39 -180°	0.00
2	C1-S2-C3-C4 -5°; C4-C5-Si6-C7 -163°; C10-C11-B12-O13 132°; C11-B12-O13-H38 180°; C11-B12-O14-H39 -10°	0.10
3	C1-S2-C3-C4 -91°; C4-C5-Si6-C7 -153°; C10-C11-B12-O13 138°; C11-B12-O13-H38 -177°; C11-B12-O14-H39 -10°	2.60
4	C1-S2-C3-C4 -68°; C4-C5-Si6-C7 23°; C10-C11-B12-O13 21°; C11-B12-O13-H38 -177°; C11-B12-O14-H39 176°	5.54
5	C1-S2-C3-C4 -69°; C4-C5-Si6-C7 -115°; C10-C11-B12-O13 158°; C11-B12-O13-H38 -180°; C11-B12-O14-H39 177°	6.06